Interaction energies of SBCC1CC1 and CF (fluoromethane), B···F, computed (isolated molecules, molecules kept rigid in the shapes that they have in contact, zero with the same shapes far apart, machine-learned potential, ±0.004 eV)

| distance (Å) | interaction energy (eV) |
| --- | --- |
| 2.47 | -0.050 |
| 2.67 | -0.105 |
| 2.87 | -0.117 |
| 3.07 | -0.110 |
| 3.27 | -0.096 |
| 3.57 | -0.073 |
| 3.87 | -0.053 |
| 4.37 | -0.031 |
| 4.87 | -0.018 |
| 5.87 | -0.007 |
| 6.87 | -0.003 |
| 8.87 | -0.001 |